Conformers, calculated (isolated molecules, atoms numbered as in the SMILES, hydrogens last, ±0.004 eV)

C=C[C@@H](S)O/C=C/Cl:

conformer: shape, ΔE (eV)
1: C1-C2-C3-S4 112°; C2-C3-S4-H13 45°; C2-C3-O5-C6 163°; C3-O5-C6-C7 4°, 0.000
2: C1-C2-C3-S4 -115°; C2-C3-S4-H13 46°; C2-C3-O5-C6 82°; C3-O5-C6-C7 -10°, 0.006
3: C1-C2-C3-S4 15°; C2-C3-S4-H13 51°; C2-C3-O5-C6 159°; C3-O5-C6-C7 3°, 0.011
4: C1-C2-C3-S4 109°; C2-C3-S4-H13 54°; C2-C3-O5-C6 170°; C3-O5-C6-C7 -160°, 0.017
5: C1-C2-C3-S4 -133°; C2-C3-S4-H13 -168°; C2-C3-O5-C6 -67°; C3-O5-C6-C7 172°, 0.021

C=C[C@@H](S)O/C=C\Cl:

1: C1-C2-C3-S4 -134°; C2-C3-S4-H13 -169°; C2-C3-O5-C6 -68°; C3-O5-C6-C7 167°, 0.000
2: C1-C2-C3-S4 112°; C2-C3-S4-H13 55°; C2-C3-O5-C6 171°; C3-O5-C6-C7 -169°, 0.008
3: C1-C2-C3-S4 16°; C2-C3-S4-H13 57°; C2-C3-O5-C6 166°; C3-O5-C6-C7 175°, 0.009
4: C1-C2-C3-S4 -132°; C2-C3-S4-H13 36°; C2-C3-O5-C6 -75°; C3-O5-C6-C7 154°, 0.020
5: C1-C2-C3-S4 13°; C2-C3-S4-H13 47°; C2-C3-O5-C6 -62°; C3-O5-C6-C7 -172°, 0.057

CCO[C@@H]1[C@@H](Cl)CCCN1CO:

1: C1-C2-O3-C4 -179°; C2-O3-C4-C5 -172°; C9-N10-C11-O12 58°; N10-C11-O12-H28 59°; O3 on C4 axial; Cl6 on C5 axial; C11 on N10 axial, 0.000
2: C1-C2-O3-C4 63°; C2-O3-C4-C5 179°; C9-N10-C11-O12 -75°; N10-C11-O12-H28 -50°; O3 on C4 axial; Cl6 on C5 axial; C11 on N10 axial, 0.093
3: C1-C2-O3-C4 -174°; C2-O3-C4-C5 -158°; C9-N10-C11-O12 -77°; N10-C11-O12-H28 -86°; O3 on C4 equatorial; Cl6 on C5 equatorial; C11 on N10 axial, 0.103
4: C1-C2-O3-C4 179°; C2-O3-C4-C5 -118°; C9-N10-C11-O12 -71°; N10-C11-O12-H28 -57°; O3 on C4 equatorial; Cl6 on C5 equatorial; C11 on N10 equatorial, 0.135
5: C1-C2-O3-C4 -86°; C2-O3-C4-C5 -108°; C9-N10-C11-O12 60°; N10-C11-O12-H28 173°; O3 on C4 equatorial; Cl6 on C5 equatorial; C11 on N10 equatorial, 0.174

CCO[C@@H]1[C@H](Cl)CCCN1CO:

1: C1-C2-O3-C4 -178°; C2-O3-C4-C5 -167°; C9-N10-C11-O12 69°; N10-C11-O12-H28 180°; O3 on C4 axial; Cl6 on C5 equatorial; C11 on N10 axial, 0.000
2: C1-C2-O3-C4 -169°; C2-O3-C4-C5 -61°; C9-N10-C11-O12 69°; N10-C11-O12-H28 85°; O3 on C4 equatorial; Cl6 on C5 axial; C11 on N10 equatorial, 0.067
3: C1-C2-O3-C4 85°; C2-O3-C4-C5 -160°; C9-N10-C11-O12 -152°; N10-C11-O12-H28 50°; O3 on C4 axial; Cl6 on C5 equatorial; C11 on N10 axial, 0.084
4: C1-C2-O3-C4 -70°; C2-O3-C4-C5 -139°; C9-N10-C11-O12 -74°; N10-C11-O12-H28 -47°; O3 on C4 axial; Cl6 on C5 equatorial; C11 on N10 axial, 0.121
5: C1-C2-O3-C4 -178°; C2-O3-C4-C5 -169°; C9-N10-C11-O12 68°; N10-C11-O12-H28 -178°, 0.157

OCC/C=C/c1cccc(C(F)(F)F)c1:

1: H16-O1-C2-C3 -52°; O1-C2-C3-C4 65°; C2-C3-C4-C5 -105°; C4-C5-C6-C7 171°; C9-C10-C11-F12 78°, 0.000
2: H16-O1-C2-C3 52°; O1-C2-C3-C4 -64°; C2-C3-C4-C5 105°; C4-C5-C6-C7 11°; C9-C10-C11-F12 32°, 0.006
3: H16-O1-C2-C3 54°; O1-C2-C3-C4 -64°; C2-C3-C4-C5 102°; C4-C5-C6-C7 -21°; C9-C10-C11-F12 89°, 0.008
4: H16-O1-C2-C3 178°; O1-C2-C3-C4 -62°; C2-C3-C4-C5 -119°; C4-C5-C6-C7 -10°; C9-C10-C11-F12 142°, 0.037
5: H16-O1-C2-C3 -178°; O1-C2-C3-C4 62°; C2-C3-C4-C5 122°; C4-C5-C6-C7 -6°; C9-C10-C11-F12 87°, 0.037

OCC/C=C\c1cccc(C(F)(F)F)c1:

1: H16-O1-C2-C3 -178°; O1-C2-C3-C4 -66°; C2-C3-C4-C5 115°; C4-C5-C6-C7 139°; C9-C10-C11-F12 171°, 0.000
2: H16-O1-C2-C3 -176°; O1-C2-C3-C4 67°; C2-C3-C4-C5 -117°; C4-C5-C6-C7 44°; C9-C10-C11-F12 141°, 0.004
3: H16-O1-C2-C3 50°; O1-C2-C3-C4 -65°; C2-C3-C4-C5 122°; C4-C5-C6-C7 -139°; C9-C10-C11-F12 -11°, 0.010
4: H16-O1-C2-C3 51°; O1-C2-C3-C4 -65°; C2-C3-C4-C5 118°; C4-C5-C6-C7 45°; C9-C10-C11-F12 89°, 0.018
5: H16-O1-C2-C3 177°; O1-C2-C3-C4 -64°; C2-C3-C4-C5 -140°; C4-C5-C6-C7 144°; C9-C10-C11-F12 124°, 0.019